Reaction thermochemistry, computed (gas phase, 298.15 K, from a machine-learned potential, ±3 kJ/mol)

reaction: type; ΔH (kJ/mol); ΔG (kJ/mol)
- CN(C)c1ccc(C#N)cc1 + ClCl = CN(CCl)c1ccc(C#N)cc1 + Cl: chlorination of a saturated carbon; -134.0; -130.7
- CN(C)c1ccc(C#N)cc1 + C = C#N + Cc1ccc(N(C)C)cc1: exchange of groups with methane; 48.9; 44.8
- CN(C)c1ccc(C#N)cc1 + O[N+](=O)[O-] = CN(C)c1ccc(C#N)c([N+](=O)[O-])c1 + O: nitration of the aromatic ring with nitric acid; -104.3; -99.0
- CN(C)c1ccc(C#N)cc1 + O = CN(C)c1ccc(C(N)=O)cc1: addition of water to the C≡N bond; -69.8; -21.9
- CN(C)c1ccc(C#N)cc1 + ClCl = CN(C)c1ccc(C#N)cc1Cl + Cl: chlorination of the aromatic ring; -105.9; -100.7
- CN(C)c1ccc(C#N)cc1 + O[N+](=O)[O-] = CN(C)c1ccc(C#N)cc1[N+](=O)[O-] + O: nitration of the aromatic ring with nitric acid; -96.6; -88.3
- CN(C)c1ccc(C#N)cc1 + ClCl = CN(C)c1ccc(C#N)c(Cl)c1 + Cl: chlorination of the aromatic ring; -116.7; -114.8